**Bonds broken and formed, computed (isolated molecules, 298.15 K, bond dissociation enthalpies in kJ/mol, ±2 kJ/mol)**

N#CCC=CN=[N+]=[N-] + hydrogen chloride, Cl → N#CC(Cl)C=CN=[N+]=[N-] + hydrogen, [H][H]
Broken: C-H in N#CCC=CN=[N+]=[N-] 326.2, Cl-H in hydrogen chloride, Cl 431.1
Formed: C-Cl in N#CC(Cl)C=CN=[N+]=[N-] 233.8, H-H in hydrogen, [H][H] 435.4
ΔH = 757.3 - 669.2 = 88.1 kJ/mol